Geometry and vibrations, computed (isolated molecules, Å, at the energy minimum)

N[C@H]1[C@H]2OCCCNC[C@@H]2C[C@@H]1OC[C@H]1CNc2ccccc2C1, C19H29N3O2

Vibrational wavenumbers, cm⁻¹: 10, 17, 32, 35, 62, 91, 102, 132, 169, 190, 194, 226, 228, 247, 248, 282, 287, 295, 306, 323, 345, 352, 388, 400, 412, 439, 448, 481, 501, 517, 529, 538, 552, 573, 593, 619, 655, 712, 720, 738, 754, 762, 763, 769, 818, 846, 851, 853, 874, 879, 894, 922, 941, 955, 958, 980, 984, 990, 992, 1009, 1021, 1026, 1046, 1049, 1060, 1072, 1082, 1100, 1118, 1129, 1136, 1139, 1146, 1150, 1169, 1172, 1174, 1194, 1198, 1204, 1225, 1238, 1245, 1257, 1268, 1272, 1281, 1288, 1293, 1294, 1322, 1326, 1328, 1329, 1337, 1340, 1344, 1360, 1365, 1378, 1385, 1386, 1391, 1394, 1401, 1403, 1415, 1437, 1440, 1469, 1480, 1482, 1484, 1493, 1505, 1510, 1511, 1512, 1528, 1532, 1541, 1635, 1648, 1659, 2977, 2992, 3003, 3008, 3012, 3016, 3020, 3021, 3025, 3032, 3040, 3062, 3063, 3064, 3066, 3067, 3078, 3084, 3100, 3111, 3129, 3163, 3166, 3190, 3208, 3505, 3570, 3592, 3607
Zero-point energy: 1237 kJ/mol
Entropy at 298.15 K (vibrations below 60 cm^-1 counted as 60): 629.2 J/(mol K)
Rotational constants (GHz): 0.611, 0.096, 0.094

53
N[C@H]1[C@H]2OCCCNC[C@@H]2C[C@@H]1OC[C@H]1CNc2ccccc2C1 C19H29N3O2
C 0.3942 0.1281 -2.4662
H -5.5978 0.9682 4.8881
H -6.7130 1.8189 2.8340
H 3.6332 -2.2543 0.0027
C 0.0676 -1.6717 -0.9066
H -0.2635 -0.2771 1.6441
C -2.8396 1.7285 3.0385
H 3.5075 -3.9809 -0.2897
N -2.7279 2.5922 0.7726
C -0.3934 -0.2468 -1.2111
H -1.0066 2.5475 3.7684
C -4.8742 2.2274 1.8260
H 2.8104 0.9813 -1.6545
H 5.4983 -2.9373 -1.3288
N 4.2201 -0.4570 -2.1089
O 2.1353 -2.8621 -1.2659
H -1.4783 -0.1903 -1.3525
C -0.6576 1.8287 1.7759
C 3.4560 -3.0049 -0.7739
C -1.3323 1.7144 3.1406
H 4.3373 -0.5553 -1.1126
H -1.0097 0.8019 3.6471
H -1.4772 -2.7721 -1.6680
C 4.5347 -2.9345 -1.8475
H 1.7282 -1.3715 -3.2572
H 3.0232 0.6956 -3.3706
H -1.7535 0.2330 0.8253
H -5.3579 2.5878 0.9266
H -0.8560 3.0469 0.0112
C -5.0117 1.3133 4.0490
C -3.6253 1.2860 4.1016
H -0.0073 -3.4505 -1.8790
H -3.2225 3.2052 0.1467
H 0.5746 1.2034 -2.4714
C 2.9478 0.1953 -2.4007
H 3.6618 -1.9013 -3.5099
H -0.1428 -1.9646 0.1270
H 0.3934 2.0924 1.9097
C -5.6343 1.7906 2.8981
H 4.5030 -3.8427 -2.4519
H 5.3870 -1.6811 -3.3541
C 1.5698 -1.5661 -1.1503
H -3.1287 0.9143 4.9898
C 4.4557 -1.7303 -2.7847
C -1.3333 2.9401 0.9826
H -1.2243 3.8837 1.5325
H 2.0164 -1.0522 -0.2917
C -0.7133 0.5089 1.0277
N -0.5124 -2.5736 -1.8953
H -0.1814 -0.1290 -3.3513
C 1.7009 -0.6918 -2.4066
C -3.4753 2.2050 1.8830
O -0.0055 0.6605 -0.1881

N[C@H]1[C@@H]2OCCCNC[C@H]2C[C@H]1OC[C@H]1CNc2ccccc2C1, C19H29N3O2

Vibrational wavenumbers, cm⁻¹: 13, 23, 29, 45, 60, 89, 98, 129, 149, 182, 199, 216, 230, 237, 250, 269, 278, 295, 319, 341, 361, 376, 388, 407, 432, 448, 459, 477, 485, 500, 516, 530, 549, 554, 579, 616, 641, 678, 692, 724, 744, 755, 763, 789, 815, 853, 855, 879, 889, 890, 901, 909, 919, 926, 954, 970, 984, 984, 1001, 1010, 1029, 1056, 1064, 1065, 1073, 1081, 1106, 1118, 1122, 1130, 1136, 1147, 1156, 1162, 1170, 1172, 1174, 1188, 1202, 1209, 1224, 1230, 1248, 1264, 1267, 1274, 1282, 1286, 1293, 1299, 1302, 1323, 1330, 1331, 1334, 1337, 1344, 1352, 1368, 1388, 1391, 1394, 1396, 1401, 1409, 1414, 1420, 1436, 1443, 1470, 1478, 1486, 1488, 1490, 1500, 1502, 1511, 1515, 1516, 1526, 1540, 1636, 1645, 1659, 2939, 2953, 2992, 3001, 3021, 3023, 3036, 3037, 3039, 3042, 3044, 3051, 3062, 3065, 3068, 3069, 3074, 3084, 3090, 3096, 3100, 3163, 3167, 3189, 3207, 3494, 3572, 3581, 3598
Zero-point energy: 1237 kJ/mol
Entropy at 298.15 K (vibrations below 60 cm^-1 counted as 60): 631.6 J/(mol K)
Rotational constants (GHz): 0.679, 0.093, 0.085

53
N[C@H]1[C@@H]2OCCCNC[C@H]2C[C@H]1OC[C@H]1CNc2ccccc2C1 C19H29N3O2
C 0.2862 0.9422 0.3333
O 3.5320 -0.0443 1.6189
H -0.6491 1.2855 0.7783
H -1.9284 -1.2722 0.6630
H 3.5665 2.7080 -1.5749
H 6.5096 1.7425 -0.4759
C -6.6452 -2.0491 0.9280
H 5.1739 0.9544 -2.0555
H -0.9606 1.3599 -1.9017
H -5.5977 0.5373 -1.8179
N 4.6891 0.9267 -1.1723
H 1.2959 -1.4668 2.4183
N -4.8163 0.3309 -1.2177
O 0.0179 -0.0090 -0.6932
H -3.4750 -3.0636 1.5181
C 3.4307 1.6559 -1.2810
H -1.0050 -0.3406 -2.3825
H -2.5716 0.9405 -0.0986
C -5.0629 -0.7396 -0.3521
C -2.4290 0.1696 -0.8603
H 1.2675 0.9011 2.2176
H 4.4473 -1.2632 0.2338
C 2.6284 1.6191 0.0119
C 1.1722 0.2425 1.3488
C -5.6006 -2.7926 1.4716
H -3.4299 1.3183 -2.3953
H 3.1016 2.2619 0.7553
H 2.5384 -0.5506 -0.1157
C -6.3776 -1.0307 0.0281
H -7.1873 -0.4410 -0.3840
C -3.5322 0.3564 -1.8910
H -7.6678 -2.2586 1.2088
C -4.2973 -2.4985 1.0964
C 1.1651 2.0864 -0.1866
C 2.5322 0.2281 0.6542
H -3.4452 -0.4344 -2.6503
H 0.9653 2.9989 0.3747
H 2.8421 1.1730 -2.0651
H -2.2311 -1.9627 -0.9193
H 0.9407 2.2952 -1.2335
H 6.6753 -0.4180 0.4877
N 0.6321 -1.0248 1.7949
H 5.1074 2.1702 0.4659
C 5.5695 1.3501 -0.0829
H 4.9663 -1.4386 1.9171
H 0.5197 -1.6315 0.9917
H -5.8000 -3.5838 2.1794
C 5.8706 0.2053 0.8876
C -1.0711 0.3349 -1.5270
C -4.0050 -1.4848 0.1849
H 6.2282 0.6225 1.8313
C 4.6904 -0.7175 1.1461
C -2.5765 -1.2006 -0.2113

CCNC(=O)[C@]1(Cl)Cc2sc3cnncc3c21, C11H10ClN3OS

Vibrational wavenumbers, cm⁻¹: 18, 34, 48, 70, 86, 125, 154, 178, 212, 227, 277, 292, 312, 343, 354, 410, 418, 435, 475, 483, 504, 516, 525, 624, 663, 712, 736, 748, 773, 783, 806, 890, 911, 912, 945, 949, 988, 1004, 1038, 1076, 1108, 1122, 1132, 1164, 1185, 1214, 1215, 1257, 1285, 1308, 1316, 1344, 1398, 1409, 1420, 1459, 1481, 1488, 1501, 1512, 1516, 1567, 1586, 1603, 1736, 3045, 3072, 3092, 3115, 3128, 3140, 3164, 3186, 3190, 3645
Zero-point energy: 521 kJ/mol
Entropy at 298.15 K (vibrations below 60 cm^-1 counted as 60): 526.3 J/(mol K)
Rotational constants (GHz): 0.557, 0.286, 0.239

27
CCNC(=O)[C@]1(Cl)Cc2sc3cnncc3c21 C11H10ClN3OS
O 0.9056 -1.9331 -0.4555
C 3.2758 -0.8131 0.4673
C 3.4712 0.2044 -0.6437
C -0.4617 -0.9934 1.2417
C -1.6889 1.0617 -0.3058
H 3.4119 1.2202 -0.2552
H 4.4464 0.0718 -1.1101
C -3.3430 1.9077 -1.8233
C -2.2490 -1.1455 0.1851
H 3.3485 -1.8229 0.0685
Cl -0.3036 -0.4699 2.9488
C -1.5061 -2.1578 1.0333
N -2.7395 3.0866 -1.8667
C -2.8557 0.8473 -1.0567
C -1.3822 -0.1345 0.4062
S -3.5210 -0.7607 -0.9018
H 4.0309 -0.6970 1.2424
H 1.8729 -0.1790 1.9623
H 2.7052 0.0758 -1.4057
N 1.9740 -0.6885 1.1029
H -1.0984 -3.0120 0.5007
C -1.1124 2.3351 -0.4068
N -1.6175 3.3006 -1.1563
C 0.8874 -1.2635 0.5631
H -2.0021 -2.4494 1.9552
H -4.2376 1.8196 -2.4246
H -0.2110 2.5895 0.1347

FC(F)(F)O[C@H]1CCSCC[C@H]1C#C[C@@H]1SCCC[C@@H]1S, C14H19F3OS3

Vibrational wavenumbers, cm⁻¹: 1, 20, 28, 40, 50, 60, 67, 80, 118, 138, 146, 173, 205, 234, 245, 257, 273, 289, 292, 314, 338, 359, 384, 391, 411, 435, 454, 469, 512, 518, 566, 580, 632, 637, 644, 651, 671, 691, 698, 719, 753, 786, 832, 840, 856, 866, 884, 914, 915, 940, 959, 989, 998, 1024, 1040, 1041, 1065, 1065, 1097, 1100, 1126, 1158, 1171, 1175, 1188, 1190, 1197, 1210, 1238, 1246, 1268, 1271, 1286, 1309, 1312, 1314, 1319, 1331, 1336, 1339, 1341, 1378, 1379, 1388, 1395, 1412, 1426, 1465, 1468, 1482, 1484, 1491, 1492, 1508, 2313, 2683, 3009, 3015, 3036, 3041, 3041, 3054, 3055, 3056, 3058, 3064, 3080, 3088, 3093, 3096, 3100, 3108, 3111, 3115
Zero-point energy: 826 kJ/mol
Entropy at 298.15 K (vibrations below 60 cm^-1 counted as 60): 646.2 J/(mol K)
Rotational constants (GHz): 0.334, 0.124, 0.101

40
FC(F)(F)O[C@H]1CCSCC[C@H]1C#C[C@@H]1SCCC[C@@H]1S C14H19F3OS3
C -0.7277 -1.7512 2.4112
S -2.6908 1.8097 -0.8978
C 3.2986 -2.9353 0.2995
C 1.6506 -1.7179 1.4500
C -2.6148 2.7233 -3.5182
H -2.9793 -0.1662 -2.7293
S 0.9589 -0.8406 4.4469
S -1.8346 -0.5372 -3.3181
O 2.3029 -2.0560 0.1964
H -1.0733 1.8924 -4.7722
C -0.4837 -0.5993 3.3795
C -0.5867 0.2238 -0.4804
C 2.1664 -0.3636 1.9278
C -0.8938 0.9450 -2.8580
H 1.8772 -2.4953 2.1810
C 0.1478 -1.7599 1.1496
F 4.2498 -2.5458 1.1644
H -3.3581 1.9744 -3.7957
C -1.2131 2.1634 -3.7265
H -0.0329 -2.7058 0.6347
F 3.8565 -3.0852 -0.8880
H -2.7569 3.5798 -4.1806
H -0.3595 2.1689 -1.1930
F 2.8845 -4.1389 0.7210
H 3.1358 -0.1872 1.4628
C 2.3472 -0.2528 3.4346
H 0.1424 0.6493 -3.0361
H 3.1939 -0.8600 3.7550
C -2.8491 3.1688 -2.0828
H -2.1487 3.9590 -1.8035
H -1.7658 -1.7186 2.0763
H -1.3160 -0.5358 4.0792
C -1.0042 1.3009 -1.3648
H -0.4805 2.9439 -3.4926
H -0.5821 -2.6906 2.9463
H 1.5024 0.4206 1.5650
H -0.4278 0.3614 2.8670
H -3.8584 3.5544 -1.9462
H 2.5632 0.7822 3.6933
C -0.2404 -0.6778 0.2425

FC(F)(F)O[C@H]1CCSCC[C@@H]1C#C[C@H]1SCCC[C@H]1S, C14H19F3OS3

Vibrational wavenumbers, cm⁻¹: 17, 25, 30, 44, 62, 64, 77, 94, 128, 158, 166, 175, 181, 210, 230, 243, 261, 293, 301, 318, 327, 335, 362, 367, 384, 441, 463, 473, 482, 518, 552, 601, 628, 640, 652, 676, 685, 701, 718, 740, 746, 771, 826, 839, 858, 870, 876, 903, 915, 931, 948, 956, 986, 996, 1034, 1058, 1068, 1068, 1101, 1123, 1135, 1162, 1180, 1188, 1212, 1216, 1222, 1225, 1243, 1246, 1258, 1271, 1272, 1307, 1320, 1322, 1325, 1336, 1345, 1355, 1359, 1387, 1390, 1394, 1398, 1416, 1425, 1462, 1467, 1473, 1476, 1483, 1491, 1496, 2306, 2697, 3032, 3036, 3036, 3037, 3048, 3050, 3053, 3062, 3062, 3075, 3079, 3079, 3092, 3094, 3094, 3110, 3112, 3117
Zero-point energy: 827 kJ/mol
Entropy at 298.15 K (vibrations below 60 cm^-1 counted as 60): 642.2 J/(mol K)
Rotational constants (GHz): 0.418, 0.130, 0.125

40
FC(F)(F)O[C@H]1CCSCC[C@@H]1C#C[C@H]1SCCC[C@H]1S C14H19F3OS3
C 0.8845 0.3625 -2.1118
H -1.6942 1.3702 -0.4876
S -1.0733 0.3678 4.2245
H 2.6098 -0.8639 0.6379
C 0.2755 1.0923 1.4237
C -0.5545 2.0868 2.0929
C -2.6242 0.6117 2.0278
H -3.9461 0.7708 0.3483
C -2.3166 2.1145 0.0116
H -0.5790 -3.4507 -0.4501
H -0.9518 0.0667 -3.1654
O 2.5148 -1.4049 -2.0766
H 1.8183 -2.9241 0.2077
F 4.4682 -1.5198 -1.0130
C 1.9945 -0.2904 -1.3038
C 3.8424 -1.4605 -2.1977
H -3.3773 0.1464 2.6648
H 1.3553 0.8173 -2.9871
C -3.3103 1.4336 0.9394
S -1.2429 3.2748 0.8883
H 2.7855 0.4529 -1.2013
H -3.9541 2.1889 1.3950
S -1.2144 -1.3636 -1.3270
H -0.4307 1.3173 4.9147
H 0.4785 1.1721 -1.5045
F 4.3481 -0.3990 -2.8373
H 0.1429 -1.3021 -3.2793
H -2.8251 2.7078 -0.7473
C -1.6969 1.4516 2.9014
C 1.0140 -2.1862 0.2276
C 1.6530 -0.7849 0.1162
H 0.4982 -2.9375 -1.7364
F 4.1552 -2.5448 -2.8848
H -2.0430 -0.1904 1.5653
C 0.8829 0.2409 0.8213
H 0.0586 2.6976 2.7571
H 0.5589 -2.2405 1.2165
C -0.0035 -2.6066 -0.8281
C -0.2390 -0.5368 -2.6035
H -2.2623 2.2621 3.3608

FC(F)(F)O[C@H]1CCSCC[C@@H]1C#C[C@H]1SCCC[C@@H]1S, C14H19F3OS3

Vibrational wavenumbers, cm⁻¹: 14, 16, 30, 40, 54, 64, 81, 96, 121, 135, 165, 192, 199, 226, 256, 257, 276, 279, 299, 304, 342, 366, 390, 409, 420, 447, 454, 471, 488, 526, 548, 587, 599, 631, 661, 674, 675, 685, 705, 726, 736, 771, 804, 841, 850, 855, 873, 912, 922, 949, 958, 975, 1008, 1010, 1041, 1054, 1065, 1069, 1112, 1116, 1142, 1152, 1162, 1177, 1180, 1185, 1208, 1235, 1251, 1253, 1260, 1275, 1283, 1294, 1309, 1314, 1320, 1322, 1325, 1342, 1345, 1353, 1381, 1394, 1398, 1407, 1427, 1467, 1475, 1484, 1486, 1493, 1494, 1510, 2304, 2683, 3029, 3037, 3038, 3044, 3048, 3052, 3058, 3060, 3071, 3078, 3084, 3094, 3099, 3104, 3110, 3110, 3122, 3128
Zero-point energy: 827 kJ/mol
Entropy at 298.15 K (vibrations below 60 cm^-1 counted as 60): 639.0 J/(mol K)
Rotational constants (GHz): 0.343, 0.148, 0.124

40
FC(F)(F)O[C@H]1CCSCC[C@@H]1C#C[C@H]1SCCC[C@@H]1S C14H19F3OS3
H -3.9909 -2.1961 2.7132
C -0.1033 -0.5535 -0.6333
C 1.0484 -0.2840 -2.8109
H -0.1630 -2.4275 3.9499
S -4.0165 -0.8574 2.7614
O 1.8357 1.3406 0.4742
C 1.0984 -0.0464 -1.2965
H -3.1847 -1.2344 0.0759
H 3.2806 1.5323 -1.7864
H 2.0872 3.5401 -3.3726
S -2.2167 -3.1922 0.9388
H 0.8712 -1.3490 -2.9688
C -1.1107 -0.9410 -0.0922
C 1.2979 2.2069 1.3349
H 2.0314 -0.0717 -3.2318
H 2.6302 3.0535 -1.2119
H -0.6656 -4.2572 2.3354
C -2.2779 -1.3917 0.6600
H -2.3971 0.4529 1.7263
H -1.8950 -2.7034 3.8393
F -0.0265 2.0594 1.4672
C 2.3729 2.1376 -1.7402
F 1.4974 3.4849 0.9817
C -0.0208 0.4821 -3.5720
H 0.4036 1.9595 -0.8946
C -1.2148 -0.8715 2.9201
H -1.0077 0.2484 -3.1729
C 1.3425 1.4120 -0.8903
H -1.3521 -0.2757 3.8216
H 2.4508 1.9242 -3.9191
H -0.3100 -0.5087 2.4249
C -2.3942 -0.6082 1.9834
H 0.0849 -2.8873 1.5103
F 1.8523 2.0148 2.5197
C -1.0267 -2.3386 3.2876
H 1.9583 -0.6059 -0.9158
C 1.8993 2.4875 -3.1693
S 0.1290 2.2968 -3.4918
H 0.0019 0.1793 -4.6179
C -0.7994 -3.2115 2.0623